Calculated conformers (isolated molecules, atoms numbered as in the SMILES, hydrogens last, machine-learned potential, ±0.1 kcal/mol)

c1cc(CNc2nnsn2)c2ncsc2c1

{"conformer": "1", "shape": "C2-C3-C4-N5 119°; C3-C4-N5-C6 -70°; C4-N5-C6-N7 162°", "delta_e_kcal_per_mol": 0.00}
{"conformer": "2", "shape": "C2-C3-C4-N5 -118°; C3-C4-N5-C6 68°; C4-N5-C6-N7 25°", "delta_e_kcal_per_mol": 0.61}
{"conformer": "3", "shape": "C2-C3-C4-N5 133°; C3-C4-N5-C6 -170°; C4-N5-C6-N7 -165°; hydrogen bond N5-H···N12 2.17 Å", "delta_e_kcal_per_mol": 1.35}

c1cc(CO[C@]23CCCC[C@]24NCC[C@H]4CCN3)ccn1

{"conformer": "1", "shape": "C2-C3-C4-O5 -165°; C3-C4-O5-C6 -156°; C4-O5-C6-C7 -59°; O5 on C6 equatorial; N18 on C6 axial; N12 on C11 axial; C15 on C11 equatorial; O5 on C6 axial; C7 on C6 equatorial; C10 on C11 axial; N12 on C11 equatorial; C14 on C15 equatorial", "delta_e_kcal_per_mol": 0.00}
{"conformer": "2", "shape": "C2-C3-C4-O5 -154°; C3-C4-O5-C6 97°; C4-O5-C6-C7 -60°; O5 on C6 equatorial; N18 on C6 axial; N12 on C11 axial; C15 on C11 equatorial; O5 on C6 axial; C7 on C6 equatorial; C10 on C11 axial; N12 on C11 equatorial; C14 on C15 equatorial", "delta_e_kcal_per_mol": 0.47}
{"conformer": "3", "shape": "C2-C3-C4-O5 132°; C3-C4-O5-C6 -161°; C4-O5-C6-C7 -60°; O5 on C6 equatorial; N18 on C6 axial; N12 on C11 axial; C15 on C11 equatorial; O5 on C6 axial; C7 on C6 equatorial; C10 on C11 axial; N12 on C11 equatorial; C14 on C15 equatorial", "delta_e_kcal_per_mol": 0.72}
{"conformer": "4", "shape": "C2-C3-C4-O5 -160°; C3-C4-O5-C6 99°; C4-O5-C6-C7 -55°; O5 on C6 equatorial; N18 on C6 axial; N12 on C11 axial; C15 on C11 equatorial; O5 on C6 axial; C7 on C6 equatorial; C10 on C11 axial; N12 on C11 equatorial; C14 on C15 equatorial", "delta_e_kcal_per_mol": 3.54}
{"conformer": "5", "shape": "C2-C3-C4-O5 -14°; C3-C4-O5-C6 -167°; C4-O5-C6-C7 -63°; O5 on C6 equatorial; N18 on C6 axial; N12 on C11 axial; C15 on C11 equatorial; O5 on C6 axial; C7 on C6 equatorial; C10 on C11 axial; N12 on C11 equatorial; C14 on C15 equatorial", "delta_e_kcal_per_mol": 3.82}

c1cc(CO[C@]23CCCC[C@@]24NCC[C@H]4CCN3)ccn1

{"conformer": "1", "shape": "C2-C3-C4-O5 -175°; C3-C4-O5-C6 -158°; C4-O5-C6-C7 -63°", "delta_e_kcal_per_mol": 0.00}
{"conformer": "2", "shape": "C2-C3-C4-O5 -15°; C3-C4-O5-C6 178°; C4-O5-C6-C7 -69°", "delta_e_kcal_per_mol": 0.22}
{"conformer": "3", "shape": "C2-C3-C4-O5 44°; C3-C4-O5-C6 114°; C4-O5-C6-C7 -63°", "delta_e_kcal_per_mol": 1.24}

c1cc(CO[C@]23CCCC[C@@]24NCC[C@@H]4CCN3)ccn1

{"conformer": "1", "shape": "C2-C3-C4-O5 -4°; C3-C4-O5-C6 -160°; C4-O5-C6-C7 -64°", "delta_e_kcal_per_mol": 0.00}
{"conformer": "2", "shape": "C2-C3-C4-O5 -10°; C3-C4-O5-C6 -165°; C4-O5-C6-C7 -64°", "delta_e_kcal_per_mol": 0.02}
{"conformer": "3", "shape": "C2-C3-C4-O5 6°; C3-C4-O5-C6 -165°; C4-O5-C6-C7 -63°", "delta_e_kcal_per_mol": 0.03}
{"conformer": "4", "shape": "C2-C3-C4-O5 -167°; C3-C4-O5-C6 -165°; C4-O5-C6-C7 -64°", "delta_e_kcal_per_mol": 1.81}

c1cc(CO[C@]23CCCCC[C@H]2CCN3)nnn1

{"conformer": "1", "shape": "C2-C3-C4-O5 3°; C3-C4-O5-C6 -161°; C4-O5-C6-C7 -59°", "delta_e_kcal_per_mol": 0.00}
{"conformer": "2", "shape": "C2-C3-C4-O5 11°; C3-C4-O5-C6 -156°; C4-O5-C6-C7 -66°", "delta_e_kcal_per_mol": 2.65}
{"conformer": "3", "shape": "C2-C3-C4-O5 -125°; C3-C4-O5-C6 98°; C4-O5-C6-C7 -63°", "delta_e_kcal_per_mol": 3.61}
{"conformer": "4", "shape": "C2-C3-C4-O5 -8°; C3-C4-O5-C6 165°; C4-O5-C6-C7 -170°", "delta_e_kcal_per_mol": 4.02}
{"conformer": "5", "shape": "C2-C3-C4-O5 -111°; C3-C4-O5-C6 68°; C4-O5-C6-C7 -96°", "delta_e_kcal_per_mol": 4.59}

c1cc(CO[C@]23CCCCC[C@@H]2CCN3)nnn1

{"conformer": "1", "shape": "C2-C3-C4-O5 -4°; C3-C4-O5-C6 -180°; C4-O5-C6-C7 -65°", "delta_e_kcal_per_mol": 0.00}
{"conformer": "2", "shape": "C2-C3-C4-O5 -9°; C3-C4-O5-C6 161°; C4-O5-C6-C7 -169°", "delta_e_kcal_per_mol": 0.00}
{"conformer": "3", "shape": "C2-C3-C4-O5 3°; C3-C4-O5-C6 176°; C4-O5-C6-C7 -68°", "delta_e_kcal_per_mol": 0.52}
{"conformer": "4", "shape": "C2-C3-C4-O5 -57°; C3-C4-O5-C6 -93°; C4-O5-C6-C7 -71°", "delta_e_kcal_per_mol": 0.77}
{"conformer": "5", "shape": "C2-C3-C4-O5 -50°; C3-C4-O5-C6 -90°; C4-O5-C6-C7 -78°", "delta_e_kcal_per_mol": 0.90}